## Conformers (calculated, gas phase, atoms numbered as in the SMILES, hydrogens last, ±0.4 kJ/mol)

### C#Cc1cnccc1CN

| conformer | shape | relative energy (kJ/mol) |
| --- | --- | --- |
| 1 | C7-C8-C9-N10 -108°; C8-C9-N10-H17 -62° | 0.00 |
| 2 | C7-C8-C9-N10 0°; C8-C9-N10-H17 60° | 3.01 |
| 3 | C7-C8-C9-N10 -99°; C8-C9-N10-H17 67° | 8.74 |

### CO[C@H](C)COC(C)=O

| conformer | shape | relative energy (kJ/mol) |
| --- | --- | --- |
| 1 | C1-O2-C3-C4 -164°; O2-C3-C5-O6 63°; C3-C5-O6-C7 -101°; C5-O6-C7-C8 174° | 0.00 |
| 2 | C1-O2-C3-C4 -81°; O2-C3-C5-O6 -65°; C3-C5-O6-C7 -81°; C5-O6-C7-C8 180° | 2.24 |
| 3 | C1-O2-C3-C4 -168°; O2-C3-C5-O6 -78°; C3-C5-O6-C7 -82°; C5-O6-C7-C8 180° | 3.13 |
| 4 | C1-O2-C3-C4 -79°; O2-C3-C5-O6 178°; C3-C5-O6-C7 82°; C5-O6-C7-C8 179° | 3.62 |
| 5 | C1-O2-C3-C4 -81°; O2-C3-C5-O6 -69°; C3-C5-O6-C7 179°; C5-O6-C7-C8 -179° | 3.88 |

### C=C[C@H](F)C[C@H](N)C=C

| conformer | shape | relative energy (kJ/mol) |
| --- | --- | --- |
| 1 | C1-C2-C3-F4 2°; C2-C3-C5-C6 -176°; C3-C5-C6-N7 -175°; C5-C6-N7-H17 177°; C5-C6-C8-C9 -114° | 0.00 |
| 2 | C1-C2-C3-F4 8°; C2-C3-C5-C6 -57°; C3-C5-C6-N7 -52°; C5-C6-N7-H17 -59°; C5-C6-C8-C9 -121° | 2.84 |
| 3 | C1-C2-C3-F4 -123°; C2-C3-C5-C6 -179°; C3-C5-C6-N7 -78°; C5-C6-N7-H17 176°; C5-C6-C8-C9 -117° | 2.98 |
| 4 | C1-C2-C3-F4 -120°; C2-C3-C5-C6 -59°; C3-C5-C6-N7 -59°; C5-C6-N7-H17 70°; C5-C6-C8-C9 -118° | 4.44 |
| 5 | C1-C2-C3-F4 -1°; C2-C3-C5-C6 65°; C3-C5-C6-N7 -74°; C5-C6-N7-H17 -175°; C5-C6-C8-C9 -116° | 4.79 |

### C=CO[C@H](/C=C/[S@](C)=O)B(O)O

| conformer | shape | relative energy (kJ/mol) |
| --- | --- | --- |
| 1 | C1-C2-O3-C4 5°; C2-O3-C4-C5 -79°; O3-C4-C5-C6 -7°; C5-C6-S7-C8 -121°; O3-C4-B10-O11 180° | 0.00 |
| 2 | C1-C2-O3-C4 -2°; C2-O3-C4-C5 -167°; O3-C4-C5-C6 145°; C5-C6-S7-C8 -119°; O3-C4-B10-O11 -161° | 10.05 |
| 3 | C1-C2-O3-C4 4°; C2-O3-C4-C5 -176°; O3-C4-C5-C6 144°; C5-C6-S7-C8 -118°; O3-C4-B10-O11 -146° | 29.17 |
| 4 | C1-C2-O3-C4 169°; C2-O3-C4-C5 -171°; O3-C4-C5-C6 -9°; C5-C6-S7-C8 -126°; O3-C4-B10-O11 -174° | 35.07 |

### CC#C[C@H](Br)CC(F)(F)F

| conformer | shape | relative energy (kJ/mol) |
| --- | --- | --- |
| 1 | C3-C4-C6-C7 -69°; C4-C6-C7-F8 -53° | 0.00 |
| 2 | C3-C4-C6-C7 -167°; C4-C6-C7-F8 -72° | 3.35 |
| 3 | C3-C4-C6-C7 48°; C4-C6-C7-F8 -72° | 10.03 |

### CNc1cccc2cncnc12

| conformer | shape | relative energy (kJ/mol) |
| --- | --- | --- |
| 1 | C1-N2-C3-C4 12° | 0.00 |
| 2 | C1-N2-C3-C4 -143° | 27.21 |